Conformers (calculated, isolated molecules, atoms numbered as in the SMILES, hydrogens last, machine-learned potential, ±0.1 kcal/mol)

CN(/C=C\CC(=O)O)CC(N)=O:

| conformer | shape | ΔE (kcal/mol) |
| --- | --- | --- |
| 1 | C1-N2-C3-C4 8°; C3-C4-C5-C6 76°; C4-C5-C6-O7 -36°; C5-C6-O8-H20 177°; C1-N2-C9-C10 -78°; hydrogen bond N11-H···O7 2.05 Å | 0.00 |
| 2 | C1-N2-C3-C4 166°; C3-C4-C5-C6 109°; C4-C5-C6-O7 -107°; C5-C6-O8-H20 -178°; C1-N2-C9-C10 -85°; hydrogen bond N11-H···O7 2.03 Å | 1.21 |
| 3 | C1-N2-C3-C4 164°; C3-C4-C5-C6 109°; C4-C5-C6-O7 -97°; C5-C6-O8-H20 -177°; C1-N2-C9-C10 78°; hydrogen bond N11-H···O7 2.11 Å | 1.44 |
| 4 | C1-N2-C3-C4 -7°; C3-C4-C5-C6 -97°; C4-C5-C6-O7 -109°; C5-C6-O8-H20 -180°; C1-N2-C9-C10 77° | 2.38 |
| 5 | C1-N2-C3-C4 -82°; C3-C4-C5-C6 -67°; C4-C5-C6-O7 -119°; C5-C6-O8-H20 -7°; C1-N2-C9-C10 178° | 3.20 |

CN(/C=C\CC(=O)O)CC=O:

| conformer | shape | ΔE (kcal/mol) |
| --- | --- | --- |
| 1 | C1-N2-C3-C4 164°; C3-C4-C5-C6 108°; C4-C5-C6-O7 -98°; C5-C6-O8-H19 -177°; C1-N2-C9-C10 -84° | 0.00 |
| 2 | C1-N2-C3-C4 -147°; C3-C4-C5-C6 71°; C4-C5-C6-O7 122°; C5-C6-O8-H19 4°; C1-N2-C9-C10 -67° | 0.63 |
| 3 | C1-N2-C3-C4 11°; C3-C4-C5-C6 87°; C4-C5-C6-O7 -99°; C5-C6-O8-H19 -176°; C1-N2-C9-C10 -70° | 0.77 |
| 4 | C1-N2-C3-C4 169°; C3-C4-C5-C6 76°; C4-C5-C6-O7 -94°; C5-C6-O8-H19 -177°; C1-N2-C9-C10 -86° | 0.83 |
| 5 | C1-N2-C3-C4 164°; C3-C4-C5-C6 -38°; C4-C5-C6-O7 122°; C5-C6-O8-H19 -180°; C1-N2-C9-C10 -69° | 0.93 |